# Calculated enthalpies of isomers of C14H20S (gas phase, 298.15 K, machine-learned potential, ±1 kJ/mol)

isomer: relative enthalpy (kJ/mol)
- CSC/C=C/c1cccc(C(C)(C)C)c1: 0
- CSC/C=C\c1cccc(C(C)(C)C)c1: 7